Calculated reaction enthalpies from bond strengths (isolated molecules, 298.15 K, bond dissociation enthalpies in kcal/mol, ±0.5 kcal/mol):

CC(=O)c1cnc([N+](=O)[O-])nc1 + methane, C -> Cc1cnc([N+](=O)[O-])nc1 + acetaldehyde, CC=O; broken C-C in CC(=O)c1cnc([N+](=O)[O-])nc1 98.3, C-H in methane, C 104.7; formed C-C in Cc1cnc([N+](=O)[O-])nc1 107.3, C-H in acetaldehyde, CC=O 89.1; ΔH 203.0 - 196.4 = 6.6 kcal/mol

NC1CC(C(=O)O)CCC1=O + hydrogen, [H][H] -> formic acid, O=CO + NC1CCCCC1=O; broken C-C in NC1CC(C(=O)O)CCC1=O 91.1, H-H in hydrogen, [H][H] 104.1; formed C-H in formic acid, O=CO 98.4, C-H in NC1CCCCC1=O 99.3; ΔH 195.2 - 197.7 = -2.5 kcal/mol